A relaxed molecule: computed positions (Å); atoms in the order of the SMILES, hydrogens last

**C=C[C@@H](N/C=C/[S@](C)=O)C(C)(C)C**

atom,x (Å),y (Å),z (Å)
C1,1.20,1.90,-1.61
C2,0.42,0.82,-1.72
C3,-0.31,0.15,-0.59
N4,0.05,0.67,0.71
C5,1.24,0.37,1.32
C6,2.18,-0.49,0.90
S7,3.61,-0.68,1.91
C8,3.33,-2.39,2.40
O9,3.40,0.14,3.13
C10,-1.85,0.17,-0.76
C11,-2.48,-0.75,0.28
C12,-2.21,-0.35,-2.15
C13,-2.40,1.59,-0.60
H14,1.37,2.37,-0.65
H15,1.70,2.32,-2.47
H16,0.31,0.36,-2.70
H17,-0.02,-0.91,-0.59
H18,-0.40,1.51,1.02
H19,1.41,0.88,2.27
H20,2.18,-1.00,-0.05
H21,4.15,-2.68,3.05
H22,2.38,-2.42,2.94
H23,3.30,-3.01,1.52
H24,-3.57,-0.72,0.20
H25,-2.20,-0.45,1.29
H26,-2.16,-1.78,0.13
H27,-1.73,-1.31,-2.35
H28,-1.93,0.35,-2.94
H29,-3.29,-0.50,-2.21
H30,-1.89,2.29,-1.26
H31,-3.46,1.60,-0.86
H32,-2.33,1.95,0.42